Bond strengths (calculated, isolated molecules, 298.15 K, some bonds left out, machine-learned potential, ±2 kJ/mol)

**CS(=O)(=O)C1CN([N+](=O)[O-])CCO1**

bond: radicals formed; bond dissociation enthalpy (kJ/mol)
N-N: CS(=O)(=O)C1C[N]CCO1 + O=[N+][O-]; 192.4
C-S: C[S](=O)=O + O=[N+]([O-])N1C[CH]OCC1; 273.7
C-S: methyl radical ([CH3]) + O=[N+]([O-])N1CCOC([S](=O)=O)C1; 294.6
C-H: CS(=O)(=O)C1[CH]N([N+](=O)[O-])CCO1 + hydrogen atom ([H]); 382.8
C-H: CS(=O)(=O)C1CN([N+](=O)[O-])[CH]CO1 + hydrogen atom ([H]); 396.9
C-H: CS(=O)(=O)[C]1CN([N+](=O)[O-])CCO1 + hydrogen atom ([H]); 400.6
C-H: CS(=O)(=O)C1CN([N+](=O)[O-])C[CH]O1 + hydrogen atom ([H]); 410.6
C-H: [CH2]S(=O)(=O)C1CN([N+](=O)[O-])CCO1 + hydrogen atom ([H]); 439.0

**CS(=O)(=O)C1CNCCO1**

C-S: C[S](=O)=O + [CH]1CNCCO1; 284.0
C-S: methyl radical ([CH3]) + O=[S](=O)C1CNCCO1; 285.6
C-H: CS(=O)(=O)C1CN[CH]CO1 + hydrogen atom ([H]); 390.6
C-H: CS(=O)(=O)[C]1CNCCO1 + hydrogen atom ([H]); 398.1
N-H: CS(=O)(=O)C1C[N]CCO1 + hydrogen atom ([H]); 400.4
C-H: [CH2]S(=O)(=O)C1CNCCO1 + hydrogen atom ([H]); 438.5

**CS(=O)(=O)N1CCOC(Br)C1**

C-Br: CS(=O)(=O)N1C[CH]OCC1 + bromine atom ([Br]); 284.5
N-S: C[S](=O)=O + BrC1C[N]CCO1; 291.0
C-S: methyl radical ([CH3]) + O=[S](=O)N1CCOC(Br)C1; 299.2
C-H: CS(=O)(=O)N1CCO[C](Br)C1 + hydrogen atom ([H]); 403.3
C-H: CS(=O)(=O)N1C[CH]OC(Br)C1 + hydrogen atom ([H]); 408.6
C-H: [CH2]S(=O)(=O)N1CCOC(Br)C1 + hydrogen atom ([H]); 427.7

**CS(=O)(=O)N1CCOC(C(=O)O)C1**

N-S: C[S](=O)=O + O=C(O)C1C[N]CCO1; 295.7
C-S: methyl radical ([CH3]) + O=C(O)C1CN([S](=O)=O)CCO1; 309.1
C-C: CS(=O)(=O)N1C[CH]OCC1 + O=[C]O; 366.5
C-H: CS(=O)(=O)N1[CH]COC(C(=O)O)C1 + hydrogen atom ([H]); 396.9
C-H: CS(=O)(=O)N1[CH]C(C(=O)O)OCC1 + hydrogen atom ([H]); 403.2
C-H: CS(=O)(=O)N1C[CH]OC(C(=O)O)C1 + hydrogen atom ([H]); 414.4
C-H: [CH2]S(=O)(=O)N1CCOC(C(=O)O)C1 + hydrogen atom ([H]); 433.7
C-O: CS(=O)(=O)N1CCOC([C]=O)C1 + hydroxyl radical ([OH]); 456.1
O-H: CS(=O)(=O)N1CCOC(C([O])=O)C1 + hydrogen atom ([H]); 464.0

**CS(=O)(=O)N1CCOC(C(F)(F)F)C1**

N-S: C[S](=O)=O + FC(F)(F)C1C[N]CCO1; 298.6
C-S: methyl radical ([CH3]) + O=[S](=O)N1CCOC(C(F)(F)F)C1; 311.9
C-C: CS(=O)(=O)N1C[CH]OCC1 + F[C](F)F; 400.0
C-H: CS(=O)(=O)N1[CH]C(C(F)(F)F)OCC1 + hydrogen atom ([H]); 400.2
C-H: CS(=O)(=O)N1[CH]COC(C(F)(F)F)C1 + hydrogen atom ([H]); 401.2
C-H: CS(=O)(=O)N1CCO[C](C(F)(F)F)C1 + hydrogen atom ([H]); 408.0
C-H: CS(=O)(=O)N1C[CH]OC(C(F)(F)F)C1 + hydrogen atom ([H]); 412.8
C-H: [CH2]S(=O)(=O)N1CCOC(C(F)(F)F)C1 + hydrogen atom ([H]); 433.8
C-F: CS(=O)(=O)N1CCOC([C](F)F)C1 + fluorine atom ([F]); 531.5

**CS(=O)(=O)N1CCOC(C=O)C1**

N-S: C[S](=O)=O + O=CC1C[N]CCO1; 298.9
C-S: methyl radical ([CH3]) + O=CC1CN([S](=O)=O)CCO1; 310.9
C-C: CS(=O)(=O)N1C[CH]OCC1 + formyl radical ([CH]=O); 336.1
C-H: CS(=O)(=O)N1CCOC([C]=O)C1 + hydrogen atom ([H]); 380.5
C-H: CS(=O)(=O)N1[CH]COC(C=O)C1 + hydrogen atom ([H]); 400.0
C-H: CS(=O)(=O)N1C[CH]OC(C=O)C1 + hydrogen atom ([H]); 411.6
C-H: [CH2]S(=O)(=O)N1CCOC(C=O)C1 + hydrogen atom ([H]); 433.5

**CS(=O)(=O)N1CCOC(CN)C1**

N-S: C[S](=O)=O + NCC1C[N]CCO1; 300.2
C-S: methyl radical ([CH3]) + NCC1CN([S](=O)=O)CCO1; 309.0
C-C: CS(=O)(=O)N1C[CH]OCC1 + [CH2]N; 348.7
C-N: [CH2]C1CN(S(C)(=O)=O)CCO1 + amino radical ([NH2]); 364.5
C-H: CS(=O)(=O)N1CCOC([CH]N)C1 + hydrogen atom ([H]); 384.1
C-H: CS(=O)(=O)N1[CH]COC(CN)C1 + hydrogen atom ([H]); 398.6
C-H: CS(=O)(=O)N1[CH]C(CN)OCC1 + hydrogen atom ([H]); 401.7
C-H: CS(=O)(=O)N1CCO[C](CN)C1 + hydrogen atom ([H]); 406.8
C-H: CS(=O)(=O)N1C[CH]OC(CN)C1 + hydrogen atom ([H]); 415.8
N-H: CS(=O)(=O)N1CCOC(C[NH])C1 + hydrogen atom ([H]); 420.4
C-H: [CH2]S(=O)(=O)N1CCOC(CN)C1 + hydrogen atom ([H]); 433.3

**CS(=O)(=O)N1CCOC(F)C1**

N-S: C[S](=O)=O + FC1C[N]CCO1; 296.7
C-S: methyl radical ([CH3]) + O=[S](=O)N1CCOC(F)C1; 309.6
C-H: CS(=O)(=O)N1[CH]COC(F)C1 + hydrogen atom ([H]); 398.5
C-H: CS(=O)(=O)N1C[CH]OC(F)C1 + hydrogen atom ([H]); 410.4
C-H: CS(=O)(=O)N1CCO[C](F)C1 + hydrogen atom ([H]); 416.5
C-H: [CH2]S(=O)(=O)N1CCOC(F)C1 + hydrogen atom ([H]); 429.7
C-F: CS(=O)(=O)N1C[CH]OCC1 + fluorine atom ([F]); 490.4